Computed reaction thermochemistry (gas phase, 298.15 K, ±3 kJ/mol):

reaction: ΔH (kJ/mol), Gibbs energy of reaction (kJ/mol), log10 K
- CN(C)CC(C)(C)CO + methane (C) ⇌ CC(C)CN(C)C + ethanol (CCO): 26.1, 11.8, -2.1
- CN(C)CC(C)(C)CO + methane (C) ⇌ ethane (CC) + CC(CO)CN(C)C: 12.1, 6.3, -1.1
- CN(C)CC(C)(C)CO + chlorine (ClCl) ⇌ CN(C)CC(C)(C)C(O)Cl + hydrogen chloride (Cl): -153.3, -149.4, 26.2
- CN(C)CC(C)(C)CO + chlorine (ClCl) ⇌ CN(C)C(Cl)C(C)(C)CO + hydrogen chloride (Cl): -140.1, -137.1, 24.0
- CN(C)CC(C)(C)CO ⇌ CN(C)CC(C)(C)C=O + hydrogen ([H][H]): 79.8, 40.2, -7.0
- CN(C)CC(C)(C)N + chlorine (ClCl) ⇌ CN(C)C(Cl)C(C)(C)N + hydrogen chloride (Cl): -142.6, -138.7, 24.3
- CN(C)CC(C)(C)N + methane (C) ⇌ ethane (CC) + CC(N)CN(C)C: 17.5, 12.4, -2.2
- CN(C)CC(C)(C)N + chlorine (ClCl) ⇌ CN(C)CC(C)(N)CCl + hydrogen chloride (Cl): -126.1, -122.8, 21.5
- CN(C)CC(C)(C)N + methane (C) ⇌ CC(C)N + CCN(C)C: 22.4, 11.7, -2.1
- COC(=O)C(C)(C)C + methane (C) ⇌ isobutane (CC(C)C) + methyl acetate (COC(C)=O): 15.4, 5.5, -1.0
- COC(=O)C(C)(C)C + chlorine (ClCl) ⇌ CC(C)(C)C(=O)OCCl + hydrogen chloride (Cl): -119.9, -117.4, 20.6
- COC(=O)C(C)(C)C + water (O) ⇌ CC(C)(C)C(=O)O + methanol (CO): 20.2, 15.2, -2.7
- COC(=O)C(C)(C)C + methane (C) ⇌ ethane (CC) + COC(=O)C(C)C: 19.2, 13.4, -2.4
- COC(=O)C(C)(C)C + chlorine (ClCl) ⇌ COC(=O)C(C)(C)CCl + hydrogen chloride (Cl): -118.7, -116.4, 20.4